**Calculated reaction enthalpies from bond strengths (gas phase, 298.15 K, bond dissociation enthalpies in kJ/mol, machine-learned potential, ±2 kJ/mol)**

CC(C)C=NN + ClCl -> CC(C)(Cl)C=NN + Cl
Broken: C-H in CC(C)C=NN 335.4, Cl-Cl in ClCl 242.0
Formed: C-Cl in CC(C)(Cl)C=NN 282.9, H-Cl in Cl 431.1
ΔH = 577.4 - 714.0 = -136.6 kJ/mol

C#CCC(O)CCC=C + N -> NO + C#CCCCCC=C
Broken: O-C in C#CCC(O)CCC=C 409.6, N-H in N 448.6
Formed: O-N in NO 265.9, C-H in C#CCCCCC=C 418.0
ΔH = 858.2 - 683.9 = 174.3 kJ/mol

OCCCC1CC1 + S -> OCS + CCC1CC1
Broken: C-C in OCCCC1CC1 361.2, S-H in S 380.5
Formed: C-S in OCS 304.6, C-H in CCC1CC1 424.2
ΔH = 741.7 - 728.8 = 12.9 kJ/mol

C=C(C)CC(=O)OOC + O -> C=C(C)O + COOC(C)=O
Broken: C-C in C=C(C)CC(=O)OOC 396.5, O-H in O 496.4
Formed: C-O in C=C(C)O 458.8, C-H in COOC(C)=O 413.4
ΔH = 892.9 - 872.2 = 20.7 kJ/mol

NC(=O)c1cscc1F + C -> CC(N)=O + Fc1ccsc1
Broken: C-C in NC(=O)c1cscc1F 443.7, C-H in C 438.0
Formed: C-C in CC(N)=O 366.9, C-H in Fc1ccsc1 490.4
ΔH = 881.7 - 857.3 = 24.4 kJ/mol